Geometry, calculated (isolated molecules, Å, at the energy minimum)

27
C7H10FN5O4
C 1.3657 -3.6171 2.1511
C 0.9711 -0.4111 0.0115
O -3.9509 1.2974 -1.4681
H -0.9841 -0.5250 0.4547
N -0.3570 -0.0745 -0.2044
O -0.5001 3.4668 -2.1393
C -1.6810 3.0594 -1.5945
H 0.6475 -4.2357 2.6788
C 0.6358 -2.5082 1.4415
O -3.0699 0.8162 0.4604
C 1.4180 -1.5315 0.7012
H -0.7550 1.7578 0.5353
H 2.2348 1.1228 -1.0296
N 2.7813 -1.5037 0.5947
H -1.5349 0.9777 -2.1580
H -2.4902 3.3037 -2.2747
H 3.4404 -2.1624 0.9656
H 0.2078 3.0463 -1.6353
N -0.5810 1.3114 -0.3602
N -3.0141 1.1911 -0.6970
H 1.9119 -4.2285 1.4315
F -1.9242 3.7242 -0.3997
H 2.0848 -3.2071 2.8613
O -0.5812 -2.4030 1.4790
C -1.6431 1.5729 -1.2564
N 3.2290 -0.4588 -0.0926
C 2.1386 0.2188 -0.4569
SMILES: CC(=O)c1[nH]ncc1NN[C@H]([C@H](O)F)[N+](=O)[O-]